## Geometry and vibrations, computed (gas phase, Å, at the energy minimum)

### C[Si](C)(CC#N)[C@H]1C[C@@H](N)[C@@H](Br)N1, C8H16BrN3Si

Harmonic vibrations (cm^-1): 35, 54, 73, 86, 95, 124, 169, 171, 181, 188, 195, 206, 215, 226, 283, 291, 332, 376, 385, 409, 483, 554, 563, 615, 644, 682, 694, 703, 718, 770, 779, 819, 856, 867, 873, 890, 947, 957, 981, 1016, 1068, 1086, 1130, 1172, 1184, 1197, 1216, 1253, 1273, 1290, 1295, 1298, 1307, 1351, 1396, 1441, 1443, 1460, 1462, 1468, 1476, 1488, 1502, 1669, 2274, 3023, 3027, 3028, 3036, 3050, 3075, 3109, 3110, 3111, 3115, 3122, 3131, 3190, 3496, 3586, 3604
Zero-point energy: 6.480 eV
Entropy at 298.15 K (vibrations below 60 cm^-1 counted as 60): 541.4 J/(mol K)
Rotational constants (GHz): 0.723, 0.391, 0.355

29
C8H16BrN3Si
C -1.16 0.30 2.34
H 1.89 0.08 1.24
H 0.37 1.95 0.26
H -2.01 -0.19 -2.11
H -2.45 -1.26 2.40
H -2.24 -0.54 3.85
H -1.90 -0.02 0.37
C 0.10 0.89 0.33
H 0.67 -0.75 3.17
H 2.04 -1.39 -2.40
H 1.56 -1.92 -0.78
H 1.67 2.04 -2.29
Br -0.27 -2.43 1.49
H -1.36 -1.64 -1.34
C 0.18 -0.43 2.26
H -0.92 -1.24 -3.00
H -1.90 1.68 0.82
N 3.86 0.17 -0.31
C -1.34 0.75 0.89
H -0.05 2.29 -2.58
N -2.33 -0.36 2.85
H 0.86 1.18 -3.61
H -0.96 1.16 2.97
N 0.92 0.29 1.40
Si 0.34 0.14 -1.42
C 2.99 -0.41 -0.82
C -1.13 -0.82 -2.02
C 0.75 1.54 -2.59
C 1.82 -1.05 -1.38

### C[Si](C)(CC#N)c1cc(F)cc2nncc(S(N)(=O)=O)c12, C12H13FN4O2SSi

Harmonic vibrations (cm^-1): 20, 35, 48, 78, 98, 110, 120, 133, 142, 163, 166, 180, 226, 228, 250, 263, 264, 278, 288, 293, 302, 347, 366, 373, 384, 428, 461, 474, 493, 502, 512, 539, 568, 582, 606, 619, 653, 669, 690, 707, 714, 736, 778, 787, 814, 822, 857, 872, 886, 898, 924, 927, 934, 954, 992, 1030, 1086, 1089, 1169, 1175, 1179, 1187, 1212, 1232, 1254, 1295, 1301, 1314, 1373, 1393, 1401, 1432, 1450, 1457, 1469, 1475, 1482, 1498, 1559, 1588, 1597, 1663, 2281, 3027, 3039, 3060, 3103, 3118, 3126, 3137, 3176, 3224, 3234, 3244, 3549, 3670
Zero-point energy: 6.627 eV
Entropy at 298.15 K (vibrations below 60 cm^-1 counted as 60): 619.4 J/(mol K)
Rotational constants (GHz): 0.324, 0.276, 0.196

34
C12H13FN4O2SSi
C 1.50 -1.80 -2.37
H 0.13 -0.56 3.19
N 3.28 -2.42 -0.24
H -2.23 2.59 1.26
N -0.64 3.46 -1.39
H -2.38 1.44 2.60
N 0.74 -1.92 -3.48
C 0.04 2.98 -0.59
N -0.52 -1.63 -3.41
O 2.70 -0.15 0.48
H 0.56 1.09 3.64
C 0.62 0.35 2.84
C -3.05 -0.42 -1.22
C -0.95 -0.11 -0.00
H 1.67 0.12 2.67
H 3.22 -3.34 0.16
C -2.32 0.02 -0.10
F -4.38 -0.25 -1.18
H -1.26 2.78 2.72
S 2.09 -1.43 0.24
H 1.19 3.05 1.15
O 1.32 -2.09 1.24
H 1.70 1.83 -0.02
C 0.83 2.31 0.43
C -0.30 -0.81 -1.09
C -2.45 -0.93 -2.32
C -1.68 2.05 2.03
H 4.19 -1.99 -0.17
C 1.04 -1.29 -1.18
C -1.05 -1.12 -2.26
H -2.89 0.52 0.67
H -2.98 -1.19 -3.22
H 2.50 -2.17 -2.47
Si -0.25 1.05 1.36

### C[Si](C)(CC#N)c1cccc(OC(F)(F)F)c1, C11H12F3NOSi

Harmonic vibrations (cm^-1): 10, 23, 52, 63, 72, 84, 109, 146, 158, 176, 185, 192, 207, 224, 252, 279, 341, 358, 368, 389, 427, 448, 482, 528, 555, 626, 633, 641, 682, 695, 701, 708, 714, 732, 769, 806, 818, 841, 860, 882, 893, 929, 955, 968, 1001, 1016, 1102, 1150, 1174, 1179, 1197, 1207, 1252, 1257, 1286, 1295, 1300, 1320, 1368, 1442, 1450, 1460, 1462, 1468, 1473, 1524, 1630, 1641, 2284, 3031, 3032, 3053, 3108, 3115, 3116, 3116, 3122, 3182, 3200, 3216, 3222
Zero-point energy: 5.730 eV
Entropy at 298.15 K (vibrations below 60 cm^-1 counted as 60): 576.1 J/(mol K)
Rotational constants (GHz): 0.754, 0.232, 0.203

29
C11H12F3NOSi
C -0.86 -1.45 2.61
H 2.10 1.07 1.54
C -1.26 -1.13 -0.84
H -1.48 -2.11 -0.42
H -2.50 -1.47 -2.57
C 1.05 -3.29 0.57
C -1.57 0.45 -2.63
H 1.74 0.43 3.14
H -0.40 -1.75 3.55
H 0.61 1.54 2.37
N 0.47 -4.22 0.19
C -1.84 -0.78 -2.06
H -1.34 -2.33 2.18
F -0.05 3.92 -0.95
C -0.40 -0.25 -0.18
C 1.30 0.71 2.19
C -0.13 1.00 -0.75
O -0.53 2.54 -2.64
H 2.24 -2.33 1.98
F 1.57 3.01 -2.03
H -2.00 0.75 -3.57
F 0.32 4.48 -2.99
C 0.32 3.46 -2.15
H 0.52 1.69 -0.25
H -1.64 -0.72 2.83
C 1.69 -2.09 1.07
H 2.40 -1.72 0.33
C -0.72 1.33 -1.97
Si 0.40 -0.74 1.44